## Computed conformers (gas phase, atoms numbered as in the SMILES, hydrogens last, ±0.4 kJ/mol)

### COC(=O)[C@@H]1Sc2nsnc2[C@@]1(Br)C#N

| conformer | shape | relative energy (kJ/mol) |
| --- | --- | --- |
| 1 | C1-O2-C3-O4 3°; O2-C3-C5-S6 176° | 0.0 |
| 2 | C1-O2-C3-O4 0°; O2-C3-C5-S6 -22° | 5.2 |
| 3 | C1-O2-C3-O4 -2°; O2-C3-C5-S6 65° | 7.3 |
| 4 | C1-O2-C3-O4 -1°; O2-C3-C5-S6 -106° | 8.2 |

### COC(=O)[C@@H]1Sc2nsnc2[C@]1(Br)C#N

| conformer | shape | relative energy (kJ/mol) |
| --- | --- | --- |
| 1 | C1-O2-C3-O4 -2°; O2-C3-C5-S6 75° | 0.0 |
| 2 | C1-O2-C3-O4 -2°; O2-C3-C5-S6 -96° | 1.0 |
| 3 | C1-O2-C3-O4 4°; O2-C3-C5-S6 165° | 10.5 |
| 4 | C1-O2-C3-O4 -1°; O2-C3-C5-S6 -40° | 11.9 |
| 5 | C1-O2-C3-O4 -3°; O2-C3-C5-S6 25° | 15.6 |

### COC(=O)[C@@H]1c2c(nnn2C)C[C@@H](N)[C@@H]1C(=O)[C@@H](C)NN

| conformer | shape | relative energy (kJ/mol) |
| --- | --- | --- |
| 1 | C1-O2-C3-O4 4°; O2-C3-C5-C6 168°; C12-C13-N14-H32 43°; C13-C15-C16-O17 -102°; C15-C16-C18-C19 88° | 0.0 |
| 2 | C1-O2-C3-O4 6°; O2-C3-C5-C6 -101°; C12-C13-N14-H32 -62°; C13-C15-C16-O17 133°; C15-C16-C18-C19 141° | 8.0 |
| 3 | C1-O2-C3-O4 7°; O2-C3-C5-C6 -175°; C12-C13-N14-H32 176°; C13-C15-C16-O17 68°; C15-C16-C18-C19 141°; hydrogen bond N21-H···O4 2.22 Å | 13.8 |
| 4 | C1-O2-C3-O4 9°; O2-C3-C5-C6 -139°; C12-C13-N14-H32 45°; C13-C15-C16-O17 -67°; C15-C16-C18-C19 -174° | 15.2 |
| 5 | C1-O2-C3-O4 -3°; O2-C3-C5-C6 -69°; C12-C13-N14-H32 -164°; C13-C15-C16-O17 3°; C15-C16-C18-C19 -168°; hydrogen bond N14-H···O17 2.13 Å | 20.6 |

### COC(=O)[C@@H]1c2c(nnn2C)C[C@H](N)[C@@H]1C(=O)[C@@H](C)NN

| conformer | shape | relative energy (kJ/mol) |
| --- | --- | --- |
| 1 | C1-O2-C3-O4 10°; O2-C3-C5-C6 -144°; C12-C13-N14-H32 -177°; C13-C15-C16-O17 -80°; C15-C16-C18-C19 86° | 0.0 |
| 2 | C1-O2-C3-O4 4°; O2-C3-C5-C6 167°; C12-C13-N14-H32 49°; C13-C15-C16-O17 -94°; C15-C16-C18-C19 42° | 5.8 |
| 3 | C1-O2-C3-O4 7°; O2-C3-C5-C6 -178°; C12-C13-N14-H32 171°; C13-C15-C16-O17 72°; C15-C16-C18-C19 137°; hydrogen bond N14-H···O17 2.28 Å; hydrogen bond N21-H···O4 2.24 Å | 8.4 |
| 4 | C1-O2-C3-O4 6°; O2-C3-C5-C6 166°; C12-C13-N14-H32 167°; C13-C15-C16-O17 -91°; C15-C16-C18-C19 36° | 14.1 |
| 5 | C1-O2-C3-O4 6°; O2-C3-C5-C6 165°; C12-C13-N14-H32 47°; C13-C15-C16-O17 -91°; C15-C16-C18-C19 34° | 15.9 |

### COC(=O)[C@@H]1c2cn(/C=N/O)nc2NC[C@@H]1O

| conformer | shape | relative energy (kJ/mol) |
| --- | --- | --- |
| 1 | C1-O2-C3-O4 -1°; O2-C3-C5-C6 -69°; C7-N8-C9-N10 0°; C9-N10-O11-H24 -180°; C15-C16-O17-H29 -66°; hydrogen bond O17-H···O4 2.03 Å | 0.0 |
| 2 | C1-O2-C3-O4 4°; O2-C3-C5-C6 177°; C7-N8-C9-N10 2°; C9-N10-O11-H24 180°; C15-C16-O17-H29 -37° | 1.1 |
| 3 | C1-O2-C3-O4 -3°; O2-C3-C5-C6 7°; C7-N8-C9-N10 0°; C9-N10-O11-H24 180°; C15-C16-O17-H29 -36° | 5.4 |

### COC(=O)[C@@H]1c2cn(/C=N/O)nc2NC[C@H]1O

| conformer | shape | relative energy (kJ/mol) |
| --- | --- | --- |
| 1 | C1-O2-C3-O4 -2°; O2-C3-C5-C6 -73°; C7-N8-C9-N10 -1°; C9-N10-O11-H24 -179°; C15-C16-O17-H29 35° | 0.0 |
| 2 | C1-O2-C3-O4 0°; O2-C3-C5-C6 -143°; C7-N8-C9-N10 0°; C9-N10-O11-H24 180°; C15-C16-O17-H29 34° | 5.4 |
| 3 | C1-O2-C3-O4 1°; O2-C3-C5-C6 105°; C7-N8-C9-N10 1°; C9-N10-O11-H24 -180°; C15-C16-O17-H29 36° | 6.8 |